Geometry and vibrations, computed (gas phase, Å, at the energy minimum)

C=Cc1cccc(C(=O)CCl)c1, C10H9ClO:

Frequencies (harmonic, cm-1): 32, 62, 77, 120, 148, 181, 214, 272, 365, 420, 433, 464, 481, 552, 572, 652, 682, 713, 728, 799, 834, 880, 916, 935, 940, 955, 1007, 1014, 1017, 1054, 1078, 1111, 1162, 1185, 1223, 1281, 1301, 1332, 1339, 1352, 1459, 1468, 1479, 1521, 1624, 1652, 1682, 1742, 3097, 3152, 3160, 3178, 3179, 3199, 3205, 3216, 3246
Zero-point energy: 101.7 kcal/mol
Entropy at 298.15 K (vibrations below 60 cm^-1 counted as 60): 443.0 J/(mol K)
Rotational constants (GHz): 1.068, 0.630, 0.416

21
C=Cc1cccc(C(=O)CCl)c1
C 0.60 -1.00 -0.30
H -1.98 3.71 0.72
C -0.87 0.44 1.00
C 0.21 -2.10 0.47
C -1.50 2.79 0.44
C 2.09 -0.04 -2.20
C -0.70 -1.93 1.50
C -1.48 1.75 1.27
H -1.96 1.84 2.24
H -1.07 2.74 -0.55
O 2.08 -2.31 -1.59
Cl 0.79 0.54 -3.28
H 2.39 0.80 -1.57
H 2.91 -0.37 -2.82
H 0.37 1.12 -0.61
C -1.23 -0.67 1.76
H -1.00 -2.77 2.10
C 0.07 0.26 -0.03
H -1.95 -0.54 2.57
C 1.61 -1.22 -1.37
H 0.63 -3.06 0.25

C=Cc1cccc(C(=O)CF)c1, C10H9FO:

Frequencies (harmonic, cm-1): 38, 66, 82, 109, 144, 208, 219, 283, 372, 421, 438, 470, 507, 546, 574, 646, 695, 713, 726, 826, 879, 916, 934, 948, 1004, 1009, 1014, 1017, 1061, 1084, 1101, 1113, 1186, 1218, 1261, 1304, 1334, 1339, 1354, 1395, 1459, 1469, 1496, 1521, 1625, 1651, 1683, 1740, 3056, 3144, 3153, 3160, 3177, 3199, 3215, 3217, 3247
Zero-point energy: 102.6 kcal/mol
Entropy at 298.15 K (vibrations below 60 cm^-1 counted as 60): 436.8 J/(mol K)
Rotational constants (GHz): 1.316, 0.730, 0.485

21
C=Cc1cccc(C(=O)CF)c1
C 2.60 0.65 1.79
C 0.56 -0.98 -2.83
C -2.13 -0.23 -0.17
H 1.04 -0.03 -3.08
C -0.86 -0.29 -0.76
C 0.26 0.10 -0.04
H -3.22 0.25 1.61
C -1.12 0.59 1.85
C 1.32 0.93 2.07
H 3.39 0.98 2.44
C 0.15 0.54 1.28
H 0.39 -1.55 -3.74
H 1.24 0.06 -0.51
H 2.88 0.08 0.91
H -2.99 -0.53 -0.75
H -1.22 0.94 2.88
C -2.25 0.21 1.14
F 1.41 -1.69 -2.01
C -0.79 -0.71 -2.19
O -1.78 -0.81 -2.88
H 1.10 1.48 2.98

C=Cc1cccc(C(=O)COC(C)=O)c1, C12H12O3:

Frequencies (harmonic, cm-1): 21, 35, 42, 59, 86, 107, 134, 151, 207, 228, 283, 309, 331, 411, 432, 443, 450, 506, 565, 572, 598, 643, 679, 694, 721, 793, 809, 858, 865, 927, 931, 943, 998, 1006, 1014, 1019, 1039, 1045, 1046, 1071, 1123, 1133, 1193, 1198, 1267, 1288, 1310, 1315, 1340, 1349, 1398, 1412, 1443, 1467, 1480, 1481, 1488, 1525, 1632, 1647, 1684, 1762, 1813, 3067, 3069, 3128, 3144, 3155, 3163, 3183, 3187, 3193, 3198, 3210, 3247
Zero-point energy: 134.0 kcal/mol
Entropy at 298.15 K (vibrations below 60 cm^-1 counted as 60): 510.1 J/(mol K)
Rotational constants (GHz): 1.701, 0.259, 0.237

27
C=Cc1cccc(C(=O)COC(C)=O)c1
C 4.42 -2.01 -2.00
O 3.64 -0.74 -0.11
H -5.17 -0.84 3.03
C -1.45 2.40 0.64
C -1.34 -0.37 0.59
H -3.20 2.17 1.83
H -1.28 -1.45 0.56
H 2.27 1.11 -0.78
C 3.58 -1.00 -1.28
C -0.42 1.76 -0.05
H -3.19 -1.64 1.93
O 0.74 -1.59 -0.83
C -2.38 0.25 1.28
C 1.78 0.45 -1.50
H 4.81 -1.59 -2.92
C -0.36 0.36 -0.07
C -3.39 -0.58 1.95
H 5.22 -2.34 -1.35
H -1.49 3.47 0.66
C -4.49 -0.14 2.57
O 2.72 -0.39 -2.13
C 0.71 -0.38 -0.79
H 0.33 2.35 -0.56
H 1.32 1.04 -2.29
C -2.42 1.65 1.29
H 3.79 -2.86 -2.26
H -4.75 0.91 2.62

C=Cc1cccc(C(=O)CS)c1, C10H10OS:

Frequencies (harmonic, cm-1): 30, 53, 69, 126, 149, 176, 214, 220, 279, 370, 416, 432, 461, 488, 554, 577, 657, 678, 713, 725, 772, 820, 835, 882, 910, 933, 950, 1003, 1008, 1015, 1017, 1056, 1080, 1111, 1170, 1185, 1224, 1257, 1299, 1331, 1338, 1350, 1458, 1468, 1474, 1520, 1624, 1652, 1682, 1734, 2705, 3088, 3151, 3155, 3158, 3179, 3198, 3207, 3216, 3245
Zero-point energy: 107.0 kcal/mol
Entropy at 298.15 K (vibrations below 60 cm^-1 counted as 60): 452.7 J/(mol K)
Rotational constants (GHz): 1.096, 0.604, 0.408

22
C=Cc1cccc(C(=O)CS)c1
C -2.59 1.57 1.28
C 1.82 -0.50 1.85
H -2.54 1.64 0.20
C 0.88 -0.59 -0.36
H 0.86 0.96 -3.81
C -0.43 0.33 1.47
H 0.55 0.32 3.38
C -0.13 -0.89 -2.74
C 0.64 0.07 2.33
O 2.12 -1.35 -2.22
H 0.06 -1.55 -3.58
S -0.38 0.81 -3.32
C -1.64 0.97 2.00
H -1.07 -1.18 -2.26
C 1.94 -0.82 0.51
H -3.45 2.02 1.76
C 1.04 -0.97 -1.79
H 2.64 -0.69 2.53
H -1.73 0.96 3.08
H -1.13 0.17 -0.55
C -0.30 -0.02 0.12
H 2.85 -1.26 0.12